Computed positions (Å), a relaxed molecule. Atoms in no particular order

H1: at (-0.716, 1.967, 0.124)
O2: at (1.477, -1.536, -0.266)
H3: at (3.885, -2.181, 0.678)
C4: at (2.197, -0.424, -0.757)
H5: at (0.001, -2.810, -0.668)
H6: at (-0.576, -0.437, 0.799)
H7: at (-1.801, -1.608, 0.277)
C8: at (-1.274, -0.689, -0.006)
C9: at (-2.234, 0.443, -0.228)
H10: at (-2.451, 0.835, 1.910)
H11: at (3.005, -1.252, 1.865)
H12: at (-2.645, 3.202, 1.133)
H13: at (-4.033, 0.601, 1.144)
C14: at (-2.841, 2.398, 0.428)
H15: at (0.773, -2.077, -2.120)
O16: at (4.102, 0.808, -0.144)
C17: at (-1.660, 1.865, -0.413)
H18: at (-1.536, 2.237, -1.427)
H19: at (-3.680, 2.679, -0.206)
H20: at (-2.911, 0.199, -1.047)
C21: at (3.442, -0.182, 0.075)
C22: at (0.413, -1.897, -1.105)
H23: at (1.592, 0.485, -0.744)
H24: at (4.737, -0.901, 1.594)
O25: at (-0.560, -0.908, -1.218)
H26: at (2.514, -0.594, -1.793)
C27: at (3.804, -1.192, 1.125)
C28: at (-3.023, 0.971, 0.991)

Bonds of each atom but hydrogen, with their lengths:
O2: C4 1.413, C22 1.402
C4: O2 1.413, C21 1.517, H23 1.092, H26 1.097
C8: H6 1.095, H7 1.097, C9 1.501, O25 1.424
C9: C8 1.501, C17 1.545, H20 1.090, C28 1.545
C14: H12 1.087, C17 1.545, H19 1.089, C28 1.545
O16: C21 1.210
C17: H1 1.091, C9 1.545, C14 1.545, H18 1.087
C21: C4 1.517, O16 1.210, C27 1.501
C22: O2 1.402, H5 1.093, H15 1.092, O25 1.392
O25: C8 1.424, C22 1.392
C27: H3 1.088, H11 1.091, C21 1.501, H24 1.084
C28: C9 1.545, H10 1.091, H13 1.086, C14 1.545

Double bond: O16=C21

SMILES: CC(=O)COCOCC1CCC1

Atoms in the order of the SMILES: C27, C21, O16, C4, O2, C22, O25, C8, C9, C28, C14, C17